## Reaction enthalpies from bond strengths, computed (gas phase, 298.15 K, bond dissociation enthalpies in kcal/mol, machine-learned potential, ±0.7 kcal/mol)

C=CC12CCCCCC1c1ncn(C=O)c1C2 + ClCl -> C=CC12CCCCCC1c1nc(Cl)n(C=O)c1C2 + Cl; broken C-H in C=CC12CCCCCC1c1ncn(C=O)c1C2 115.7, Cl-Cl in ClCl 57.8; formed C-Cl in C=CC12CCCCCC1c1nc(Cl)n(C=O)c1C2 97.3, H-Cl in Cl 103.0; ΔH 173.5 - 200.3 = -26.8 kcal/mol